## Electron affinities of radicals, computed (gas phase, 298.15 K, from a machine-learned potential, ±0.02 eV)

radical: anion | electron affinity (eV)
- CCCNC(=O)[C](N)C1CCC1: CCCNC(=O)[C-](N)C1CCC1 | 1.051
- C=C(C)C1C[CH]C(=O)N1: C=C(C)C1C[CH-]C(=O)N1 | 1.517
- CCCNC(=O)C([NH])C1CCC1: CCCNC(=O)C([NH-])C1CCC1 | 1.706
- FC(F)(F)C[N]c1ccccc1: FC(F)(F)C[N-]c1ccccc1 | 2.106
- C#Cc1ccnc(NC([CH2])=O)c1: C#Cc1ccnc(NC([CH2-])=O)c1 | 2.137
- C=C(C)C1CCC(=O)[N]1: C=C(C)C1CCC(=O)[N-]1 | 2.787
- CCC[N]C(=O)C(N)C1CCC1: CCC[N-]C(=O)C(N)C1CCC1 | 2.903
- C#Cc1ccnc([N]C(C)=O)c1: C#Cc1ccnc([N-]C(C)=O)c1 | 2.974
- CN(C)C[N]C(=O)OC[N+](=O)[O-]: CN(C)C[N-]C(=O)OC[N+](=O)[O-] | 3.387
- [C]#Cc1ccnc(NC(C)=O)c1: [C-]#Cc1ccnc(NC(C)=O)c1 | 3.675
- CC(C)(CC(F)F)C1=C(C#N)[N]C=N1: CC(C)(CC(F)F)c1nc[n-]c1C#N | 3.719